Distorted molecules, calculated positions (Å), displacements from the relaxed shape (Å), forces (meV/Å, ±9) and work on the way back, half of force times distance (meV). Atoms in the order of the SMILES, hydrogens last

## Cc1ccc(C(=O)CC(=O)Br)cc1

Positions:
C1 -0.894 -2.077 -2.795
C2 -0.440 -1.107 -1.796
C3 -1.239 -0.871 -0.657
C4 -0.785 0.085 0.294
C5 0.395 0.747 0.152
C6 0.880 1.739 1.112
O7 1.859 2.477 0.880
C8 0.162 1.863 2.470
C9 0.117 0.554 3.265
O10 -0.805 -0.013 3.636
Br11 1.925 -0.084 3.630
C12 1.193 0.463 -0.998
C13 0.804 -0.431 -1.937
H14 -0.571 -1.812 -3.811
H15 -1.997 -2.317 -2.791
H16 -0.363 -3.106 -2.624
H17 -2.170 -1.371 -0.556
H18 -1.448 0.210 1.149
H19 -0.860 2.112 2.354
H20 0.680 2.649 3.013
H21 2.115 0.967 -1.098
H22 1.416 -0.600 -2.821

Displacements:
C1 -0.026 0.063 0.017
C2 -0.002 0.017 -0.002
C3 -0.016 -0.016 0.018
C4 0.024 0.024 0.010
C5 -0.008 0.013 0.018
C6 -0.009 0.008 -0.009
O7 0.025 0.023 -0.014
C8 0.009 0.013 0.014
C9 -0.034 -0.021 0.009
O10 -0.014 -0.006 -0.037
Br11 -0.033 0.002 0.039
C12 0.002 -0.013 -0.007
C13 0.029 0.012 0.000
H14 0.025 0.011 0.007
H15 -0.054 -0.016 -0.013
H16 0.017 -0.009 0.001
H17 -0.001 -0.005 -0.004
H18 -0.003 -0.033 0.009
H19 0.026 -0.029 0.053
H20 0.009 0.035 -0.018
H21 -0.010 -0.040 0.002
H22 0.022 0.040 -0.018

Forces:
C1 105 -2961 -988
C2 -371 571 1191
C3 2230 1304 -598
C4 -2065 -1566 68
C5 1183 -21 -1178
C6 1774 1465 276
O7 -1942 -1425 415
C8 732 -613 -91
C9 3217 2369 -1335
O10 -2955 -1757 1132
Br11 254 -179 83
C12 -478 504 1220
C13 -1085 -797 -527
H14 -311 103 245
H15 1210 543 80
H16 -888 1669 -132
H17 -590 -271 203
H18 310 279 -83
H19 -1046 493 -332
H20 38 -201 172
H21 816 550 -29
H22 -136 -60 211

Work:
C1 103
C2 -4
C3 34
C4 43
C5 15
C6 3
O7 44
C8 1
C9 86
O10 -5
Br11 3
C12 8
C13 21
H14 2
H15 38
H16 15
H17 -1
H18 5
H19 30
H20 5
H21 15
H22 5

Sum of the work: 466 meV. Energy above the relaxed shape: 469 meV

## CN(/C=C\CC(=O)O)C[N+](=O)[O-]

Positions:
C1 0.429 -2.604 -0.514
N2 0.119 -1.223 -0.115
C3 -0.324 -0.439 -1.186
C4 -1.182 0.630 -1.008
C5 -1.785 1.064 0.288
C6 -1.071 2.282 0.787
O7 -0.199 2.317 1.533
O8 -1.649 3.452 0.301
C9 1.036 -0.686 0.776
N10 2.448 -0.407 0.201
O11 3.344 -0.192 0.979
O12 2.606 -0.481 -0.982
H13 0.673 -3.142 0.394
H14 -0.449 -3.086 -0.964
H15 1.278 -2.611 -1.195
H16 0.004 -0.683 -2.156
H17 -1.449 1.199 -1.884
H18 -1.673 0.256 1.075
H19 -2.848 1.245 0.137
H20 -1.134 4.175 0.639
H21 0.758 0.357 1.069
H22 1.261 -1.339 1.681

Displacements:
C1 0.007 -0.009 -0.005
N2 0.000 0.006 -0.012
C3 0.033 -0.026 -0.031
C4 0.011 0.013 -0.003
C5 0.002 0.010 -0.016
C6 0.033 -0.018 -0.013
O7 -0.054 -0.009 0.002
O8 0.014 0.036 0.001
C9 -0.002 -0.024 -0.027
N10 0.001 0.040 -0.012
O11 0.011 0.036 -0.040
O12 0.027 0.012 0.016
H13 -0.005 0.036 0.020
H14 0.014 -0.050 -0.001
H15 0.027 0.031 0.025
H16 0.022 0.003 -0.007
H17 0.013 0.017 0.003
H18 -0.016 -0.017 0.023
H19 -0.001 -0.018 -0.037
H20 0.003 0.018 0.012
H21 0.011 0.027 -0.070
H22 0.045 -0.030 0.025

Forces:
C1 -336 227 215
N2 53 -1370 -428
C3 -2073 2667 1451
C4 1321 -1829 -653
C5 110 -1325 697
C6 -4635 1430 -2727
O7 4169 -137 3134
O8 -179 -1509 -361
C9 528 1300 1775
N10 70 -866 613
O11 276 364 1165
O12 -285 -11 -2088
H13 125 -230 30
H14 308 306 57
H15 33 -236 -142
H16 404 -358 -1015
H17 4 61 -117
H18 -39 911 -951
H19 100 264 82
H20 455 501 312
H21 65 -1040 162
H22 -474 879 -1210

Work:
C1 3
N2 2
C3 91
C4 4
C5 12
C6 72
O7 109
O8 29
C9 40
N10 21
O11 15
O12 21
H13 4
H14 6
H15 5
H16 -7
H17 0
H18 18
H19 4
H20 -7
H21 19
H22 39

Sum of the work: 498 meV. Energy above the relaxed shape: 497 meV

## C/C=C\C=N\C#N

Positions:
C1 -0.845 -1.522 1.065
C2 0.462 -0.904 1.170
C3 0.960 0.111 0.383
C4 0.264 0.748 -0.636
N5 0.792 1.711 -1.327
C6 0.043 2.309 -2.251
N7 -0.528 2.929 -3.112
H8 -1.362 -1.440 2.035
H9 -0.784 -2.598 0.899
H10 -1.509 -1.082 0.328
H11 1.215 -1.300 1.886
H12 1.966 0.435 0.498
H13 -0.790 0.527 -0.872

Displacements:
C1 0.001 -0.007 -0.015
C2 -0.048 -0.011 0.036
C3 -0.026 0.001 0.005
C4 0.027 -0.034 0.021
N5 0.004 -0.026 0.000
C6 -0.002 -0.017 0.028
N7 -0.007 0.035 0.009
H8 -0.024 -0.023 -0.013
H9 -0.027 -0.016 0.021
H10 -0.016 -0.003 0.004
H11 0.034 0.006 0.009
H12 -0.029 -0.033 -0.027
H13 -0.003 0.051 -0.011

Forces:
C1 -1422 -517 847
C2 2527 1269 -736
C3 -105 -1984 1680
C4 -2012 1300 -1716
N5 536 -137 286
C6 -1853 2087 -2940
N7 1798 -2031 2796
H8 94 25 -212
H9 152 31 -181
H10 155 -3 -117
H11 -911 132 -371
H12 645 177 297
H13 395 -348 367

Work:
C1 5
C2 81
C3 -5
C4 67
N5 -3
C6 57
N7 29
H8 0
H9 4
H10 1
H11 17
H12 16
H13 11

Sum of the work: 283 meV. Energy above the relaxed shape: 283 meV

## C=C[C@H](F)OC/C=C/OC(C)=O

Positions:
C1 -0.965 -3.878 -0.240
C2 0.283 -3.577 -0.165
C3 0.825 -2.185 -0.369
F4 1.566 -2.148 -1.586
O5 1.596 -1.843 0.637
C6 2.033 -0.481 0.653
C7 0.888 0.439 0.975
C8 0.450 1.358 0.126
O9 -0.565 2.207 0.416
C10 -0.979 3.101 -0.484
C11 -2.089 3.908 0.066
O12 -0.446 3.256 -1.564
H13 -1.321 -4.916 -0.086
H14 -1.739 -3.129 -0.406
H15 1.041 -4.311 0.002
H16 -0.034 -1.477 -0.538
H17 2.825 -0.427 1.366
H18 2.430 -0.203 -0.313
H19 0.414 0.347 1.952
H20 0.830 1.500 -0.881
H21 -1.805 4.462 0.924
H22 -2.930 3.296 0.338
H23 -2.399 4.672 -0.706

Displacements:
C1 0.020 0.001 -0.017
C2 -0.026 0.000 0.022
C3 0.020 0.006 0.031
F4 0.007 0.006 -0.011
O5 -0.017 -0.004 -0.019
C6 0.011 -0.016 0.015
C7 -0.008 -0.017 0.006
C8 -0.011 -0.002 0.027
O9 0.011 0.008 -0.026
C10 -0.010 -0.013 0.009
C11 0.012 -0.027 0.028
O12 0.012 0.037 0.008
H13 0.012 -0.027 -0.021
H14 -0.008 -0.009 0.005
H15 -0.028 0.013 0.000
H16 -0.025 0.001 0.012
H17 0.020 -0.020 -0.023
H18 -0.024 0.017 0.020
H19 -0.013 -0.019 0.013
H20 -0.036 -0.009 0.011
H21 -0.027 -0.001 -0.008
H22 -0.005 0.013 0.021
H23 0.019 0.031 0.015

Forces:
C1 -3269 -1236 126
C2 2890 1256 -241
C3 -2377 -204 -2046
F4 -281 -102 542
O5 1573 318 1737
C6 -1142 459 -671
C7 39 -73 807
C8 625 -143 -1271
O9 -534 -573 1530
C10 995 724 -1428
C11 -969 1253 -1815
O12 -576 -216 757
H13 311 837 -165
H14 238 -150 -36
H15 350 -445 154
H16 771 -410 43
H17 343 -46 588
H18 213 -89 -320
H19 114 8 -182
H20 186 -123 160
H21 534 292 923
H22 -299 -306 43
H23 263 -1032 765

Work:
C1 34
C2 40
C3 56
F4 4
O5 31
C6 15
C7 -3
C8 20
O9 25
C10 16
C11 48
O12 4
H13 8
H14 0
H15 8
H16 10
H17 3
H18 7
H19 2
H20 2
H21 11
H22 1
H23 8

Sum of the work: 350 meV. Energy above the relaxed shape: 348 meV

## NC(=O)[C@@H]1CC[C@@H]([N+](=O)[O-])CC1

Positions:
N1 2.916 -2.026 -0.053
C2 2.390 -0.797 0.244
O3 3.116 0.133 0.554
C4 0.971 -0.650 -0.005
C5 0.661 0.410 -1.122
C6 -0.839 0.642 -1.251
C7 -1.448 1.113 0.035
N8 -2.912 1.365 -0.128
O9 -3.356 2.399 0.073
O10 -3.592 0.380 -0.487
C11 -1.244 0.059 1.106
C12 0.262 -0.195 1.347
H13 3.889 -2.173 0.103
H14 2.331 -2.794 -0.313
H15 0.440 -1.577 -0.295
H16 1.090 0.062 -2.060
H17 1.169 1.269 -0.826
H18 -1.003 1.432 -2.040
H19 -1.356 -0.259 -1.632
H20 -1.023 2.037 0.325
H21 -1.750 -0.849 0.874
H22 -1.683 0.402 2.023
H23 0.756 0.708 1.641
H24 0.442 -0.927 2.048

Displacements:
N1 0.016 0.020 -0.009
C2 -0.006 0.010 0.050
O3 0.021 0.010 0.005
C4 0.070 -0.001 0.007
C5 0.014 0.022 -0.015
C6 0.004 -0.011 0.037
C7 0.002 0.020 0.002
N8 0.010 0.037 0.020
O9 -0.005 -0.048 -0.013
O10 0.007 0.000 0.030
C11 -0.004 0.007 -0.015
C12 0.010 0.012 0.047
H13 0.006 0.023 0.016
H14 0.016 0.015 0.010
H15 -0.025 0.028 0.025
H16 0.013 0.010 -0.009
H17 0.002 -0.039 0.002
H18 -0.001 0.010 0.005
H19 0.000 -0.008 -0.012
H20 0.035 -0.023 -0.015
H21 0.004 0.016 0.047
H22 -0.002 0.004 -0.034
H23 -0.002 0.009 0.001
H24 0.040 0.039 -0.021

Forces:
N1 -444 242 246
C2 2193 -526 -971
O3 -273 24 372
C4 -3537 771 385
C5 -357 -2158 614
C6 -174 630 -2060
C7 -28 -1454 52
N8 1027 -6147 -1542
O9 -1876 5819 1231
O10 668 304 178
C11 1079 387 733
C12 -409 1113 -3261
H13 325 -66 44
H14 -6 -74 33
H15 633 94 49
H16 -106 67 -73
H17 803 1709 325
H18 150 -723 683
H19 216 333 406
H20 333 1047 388
H21 -365 -669 -556
H22 -237 268 629
H23 252 570 365
H24 133 -1561 1729

Work:
N1 2
C2 33
O3 2
C4 123
C5 31
C6 42
C7 15
N8 124
O9 143
O10 -5
C11 6
C12 72
H13 -1
H14 0
H15 6
H16 0
H17 32
H18 2
H19 4
H20 9
H21 19
H22 10
H23 -2
H24 46

Sum of the work: 713 meV. Energy above the relaxed shape: 686 meV

## CN(C=O)CF

Positions:
C1 0.203 -1.077 0.837
N2 0.073 -0.043 -0.175
C3 -0.465 -0.351 -1.396
O4 -0.747 -1.375 -1.727
C5 0.238 1.305 0.198
F6 -0.850 1.764 0.937
H7 1.146 -0.949 1.363
H8 -0.618 -1.030 1.550
H9 0.187 -2.039 0.336
H10 -0.567 0.535 -2.040
H11 0.314 1.929 -0.689
H12 1.112 1.421 0.835

Displacements:
C1 0.000 0.000 0.000
N2 0.000 0.000 0.000
C3 0.000 0.000 0.000
O4 0.025 0.088 0.029
C5 0.000 0.000 0.000
F6 0.000 0.000 0.000
H7 0.000 0.000 0.000
H8 0.000 0.000 0.000
H9 0.000 0.000 0.000
H10 0.000 0.000 0.000
H11 0.000 0.000 0.000
H12 0.000 0.000 0.000

Forces:
C1 -52 92 -82
N2 394 580 656
C3 2300 8806 2538
O4 -2722 -9723 -3227
C5 23 -206 -13
F6 -44 53 44
H7 17 -24 23
H8 4 -19 22
H9 14 -21 30
H10 66 424 6
H11 -5 9 -11
H12 4 29 12

Work:
C1 0
N2 0
C3 0
O4 509
C5 0
F6 0
H7 0
H8 0
H9 0
H10 0
H11 0
H12 0

Sum of the work: 509 meV. Energy above the relaxed shape: 457 meV